Conformers (computed, gas phase, atoms numbered as in the SMILES, hydrogens last, machine-learned potential, ±0.1 kcal/mol)

**N#C[C@H]1C[C@H]2CCCC[C@@H]2[C@H]1C[C@H]1[C@@H](CCO)CO[C@@]1(N)SC=O**

conformer,shape,energy above the lowest (kcal/mol)
1,C10-C11-C12-C13 -170°; C11-C12-C13-C14 74°; C13-C14-C15-C16 -177°; C14-C15-C16-O17 62°; C15-C16-O17-H47 72°; C4 on C5 equatorial; C11 on C10 equatorial,0.00
2,C10-C11-C12-C13 -82°; C11-C12-C13-C14 167°; C13-C14-C15-C16 -174°; C14-C15-C16-O17 -177°; C15-C16-O17-H47 -57°; C4 on C5 equatorial; C11 on C10 equatorial,3.59
3,C10-C11-C12-C13 -171°; C11-C12-C13-C14 87°; C13-C14-C15-C16 83°; C14-C15-C16-O17 -166°; C15-C16-O17-H47 -60°; C4 on C5 equatorial; C11 on C10 equatorial; hydrogen bond N21-H···O24 2.12 Å,3.79
4,C10-C11-C12-C13 -86°; C11-C12-C13-C14 162°; C13-C14-C15-C16 -174°; C14-C15-C16-O17 64°; C15-C16-O17-H47 -81°; C4 on C5 equatorial; C11 on C10 equatorial,4.21
5,C10-C11-C12-C13 -90°; C11-C12-C13-C14 170°; C13-C14-C15-C16 -77°; C14-C15-C16-O17 175°; C15-C16-O17-H47 60°; C4 on C5 equatorial; C11 on C10 equatorial,6.23

**CO[C@H]1CC[C@H](N(C)C)O1**

conformer,shape,energy above the lowest (kcal/mol)
1,C1-O2-C3-C4 -179°; C5-C6-N7-C8 -59°,0.00
2,C1-O2-C3-C4 -179°; C5-C6-N7-C8 74°,2.54
3,C1-O2-C3-C4 179°; C5-C6-N7-C8 62°,3.11
4,C1-O2-C3-C4 85°; C5-C6-N7-C8 -58°,3.22
5,C1-O2-C3-C4 -59°; C5-C6-N7-C8 176°,3.22